**Geometry of FC(F)c1cc(Nc2ncccn2)no1, C8H6F2N4O (calculated, gas phase, Å, at the energy minimum)**

Rotational constants (GHz): 1.516, 0.282, 0.244

21
FC(F)c1cc(Nc2ncccn2)no1 C8H6F2N4O
C 1.0974 0.1067 -0.8856
H -0.0757 0.9332 -2.3276
F 4.0066 -2.5843 0.8427
F 3.1904 -1.3482 2.4490
H -4.2829 1.6057 -1.6063
H -4.7341 0.7951 0.7379
H 0.7567 -0.6148 1.2200
O 3.2008 -0.3568 -0.9301
N -0.0952 0.5759 -1.3867
H -2.7702 -0.1337 2.0054
C 1.4101 -0.4514 0.3879
C -3.7501 0.7444 0.3008
H 4.6587 -0.7534 1.2382
C 3.7234 -1.3098 1.2076
N -2.2913 1.1335 -1.5457
C -2.6663 0.2344 0.9930
C -3.4956 1.1894 -0.9913
N -1.4399 0.1628 0.4707
N 2.1480 0.1678 -1.6741
C -1.3214 0.6168 -0.7766
C 2.7304 -0.7132 0.2709